Heats of reaction, calculated (isolated molecules, 298.15 K, ±0.03 eV)

| reaction | ΔH (eV) | ΔG (eV) | log10 K |
| --- | --- | --- | --- |
| CC(F)F + methyl isocyanide ([C-]#[N+]C) -> [C-]#[N+]CC(F)F + methane (C) | 0.072 | 0.118 | -2.0 |
| [C-]#[N+]C(Cl)C(F)F + hydrogen chloride (Cl) -> [C-]#[N+]CC(F)F + chlorine (ClCl) | 0.983 | 0.959 | -16.2 |
| FCF + [C-]#[N+]CC -> [C-]#[N+]CC(F)F + methane (C) | -0.185 | -0.118 | 2.0 |
| [C-]#[N+]CC(F)(F)Cl + hydrogen chloride (Cl) -> [C-]#[N+]CC(F)F + chlorine (ClCl) | 1.221 | 1.186 | -20.0 |
| FN1CCN(Cl)C(Cl)C1 + hydrogen chloride (Cl) -> FN1CCN(Cl)CC1 + chlorine (ClCl) | 1.181 | 1.144 | -19.3 |
| FN1CCN(Cl)CC1Cl + hydrogen chloride (Cl) -> FN1CCN(Cl)CC1 + chlorine (ClCl) | 1.213 | 1.192 | -20.2 |
| Cc1coc([N+](=O)[O-])c1F + water (O) -> Cc1cocc1F + nitric acid (O[N+](=O)[O-]) | 1.006 | 0.954 | -16.1 |
| Cc1coc(Cl)c1F + hydrogen chloride (Cl) -> Cc1cocc1F + chlorine (ClCl) | 1.104 | 1.087 | -18.4 |
| Cc1c(F)coc1[N+](=O)[O-] + water (O) -> Cc1cocc1F + nitric acid (O[N+](=O)[O-]) | 1.113 | 1.059 | -17.9 |
| Fc1cocc1CCl + hydrogen chloride (Cl) -> Cc1cocc1F + chlorine (ClCl) | 1.116 | 1.093 | -18.5 |
| O=[N+]([O-])c1c(F)cnnc1S + water (O) -> Fc1cnnc(S)c1 + nitric acid (O[N+](=O)[O-]) | 0.762 | 0.695 | -11.8 |
| Fc1cnnc(S)c1Cl + hydrogen chloride (Cl) -> Fc1cnnc(S)c1 + chlorine (ClCl) | 1.118 | 1.089 | -18.4 |
| O=[N+]([O-])c1nnc(S)cc1F + water (O) -> Fc1cnnc(S)c1 + nitric acid (O[N+](=O)[O-]) | 0.856 | 0.806 | -13.6 |
| Fc1cc(S)nnc1Cl + hydrogen chloride (Cl) -> Fc1cnnc(S)c1 + chlorine (ClCl) | 1.157 | 1.136 | -19.2 |